Calculated vibrations (isolated molecules, harmonic):

CS(=O)(=O)c1ccncc1C(F)(F)F, C7H6F3NO2S

Vibrational wavenumbers, cm⁻¹: 59, 81, 100, 144, 154, 183, 217, 241, 268, 303, 333, 352, 392, 442, 475, 500, 540, 561, 588, 622, 686, 711, 755, 791, 806, 872, 966, 977, 982, 1014, 1050, 1102, 1127, 1168, 1193, 1214, 1233, 1252, 1299, 1353, 1357, 1396, 1441, 1458, 1467, 1515, 1601, 1624, 3067, 3166, 3189, 3201, 3215, 3224
Zero-point energy: 82.9 kcal/mol
Entropy at 298.15 K (vibrations below 60 cm^-1 counted as 60): 460.2 J/(mol K)
Rotational constants (GHz): 0.806, 0.657, 0.423

CC(C)CC(=C=O)B(O)O, C6H11BO3

Vibrational wavenumbers, cm⁻¹: 38, 58, 64, 96, 112, 206, 229, 259, 297, 316, 397, 413, 416, 458, 474, 541, 576, 639, 666, 733, 830, 890, 931, 961, 977, 999, 1031, 1088, 1147, 1163, 1202, 1258, 1314, 1326, 1375, 1379, 1394, 1406, 1420, 1438, 1484, 1496, 1501, 1510, 1518, 2160, 3024, 3026, 3029, 3043, 3090, 3096, 3102, 3112, 3113, 3862, 3892
Zero-point energy: 108.0 kcal/mol
Entropy at 298.15 K (vibrations below 60 cm^-1 counted as 60): 447.8 J/(mol K)
Rotational constants (GHz): 1.626, 0.910, 0.659

NC(=O)[C@H]1CCC[C@H](C=O)N1, C7H12N2O2

Vibrational wavenumbers, cm⁻¹: 60, 80, 104, 152, 187, 233, 271, 325, 336, 368, 426, 455, 518, 554, 594, 642, 700, 746, 814, 842, 851, 881, 906, 947, 966, 982, 1053, 1082, 1094, 1116, 1137, 1164, 1218, 1234, 1292, 1306, 1333, 1352, 1367, 1373, 1390, 1392, 1399, 1410, 1485, 1494, 1504, 1510, 1597, 1769, 1781, 2910, 3000, 3022, 3026, 3038, 3046, 3087, 3095, 3112, 3493, 3588, 3734
Zero-point energy: 122.9 kcal/mol
Entropy at 298.15 K (vibrations below 60 cm^-1 counted as 60): 422.6 J/(mol K)
Rotational constants (GHz): 1.723, 0.809, 0.698

N#CC[C@H](C=O)CCO, C6H9NO2

Vibrational wavenumbers, cm⁻¹: 49, 74, 114, 138, 184, 231, 247, 278, 354, 373, 391, 520, 573, 647, 782, 852, 877, 940, 966, 1007, 1038, 1095, 1117, 1150, 1201, 1220, 1269, 1279, 1316, 1334, 1388, 1397, 1419, 1457, 1475, 1486, 1540, 1781, 2296, 2955, 3014, 3023, 3047, 3067, 3081, 3102, 3129, 3859
Zero-point energy: 91.7 kcal/mol
Entropy at 298.15 K (vibrations below 60 cm^-1 counted as 60): 409.3 J/(mol K)
Rotational constants (GHz): 2.064, 1.284, 0.935

CO/C=C/[C@H]1C[C@H]1c1ccco1, C10H12O2

Vibrational wavenumbers, cm⁻¹: 37, 48, 60, 120, 147, 197, 261, 281, 309, 333, 382, 464, 529, 604, 611, 622, 726, 748, 815, 827, 834, 872, 875, 898, 906, 952, 962, 974, 1011, 1036, 1067, 1085, 1113, 1125, 1167, 1172, 1184, 1205, 1221, 1237, 1246, 1262, 1298, 1354, 1387, 1422, 1432, 1477, 1497, 1502, 1518, 1552, 1646, 1713, 3017, 3083, 3145, 3158, 3159, 3168, 3191, 3195, 3237, 3256, 3267, 3292
Zero-point energy: 125.1 kcal/mol
Entropy at 298.15 K (vibrations below 60 cm^-1 counted as 60): 443.5 J/(mol K)
Rotational constants (GHz): 1.324, 0.613, 0.485

CO/C=C\[C@H]1C[C@H]1c1ccco1, C10H12O2

Vibrational wavenumbers, cm⁻¹: 25, 44, 47, 71, 133, 170, 189, 232, 284, 361, 390, 487, 566, 611, 619, 684, 723, 747, 762, 819, 836, 841, 875, 898, 899, 925, 956, 986, 1004, 1035, 1068, 1088, 1115, 1130, 1155, 1170, 1177, 1185, 1207, 1226, 1241, 1262, 1294, 1349, 1390, 1433, 1449, 1490, 1500, 1504, 1515, 1552, 1647, 1727, 3018, 3084, 3146, 3154, 3158, 3163, 3191, 3198, 3239, 3256, 3267, 3291
Zero-point energy: 124.7 kcal/mol
Entropy at 298.15 K (vibrations below 60 cm^-1 counted as 60): 453.2 J/(mol K)
Rotational constants (GHz): 1.869, 0.470, 0.417